## Isomers, computed (gas phase, 298.15 K)

### C17H20N2O2 (±4 kJ/mol)

isomer	ΔH relative to the lowest isomer listed (kJ/mol)
c1cc2cc(O[C@H]3CCC[C@H]4COCC[C@@H]43)ccc2nn1	31.3
CC(C)(C)c1ccc(NC(=O)c2ccccc2NO)cc1	0.0

### C18H26N4Si (±1.4 kJ/mol)

isomer	ΔH relative to the lowest isomer listed (kJ/mol)
CC/C(=C/c1ncccc1C)C[Si](C)(C)c1cnnnc1CC	0.0
CC/C(=C\c1ncccc1C)C[Si](C)(C)c1cnnnc1CC	22.4

### C13H20N4O2 (±1.2 kJ/mol)

isomer	ΔH relative to the lowest isomer listed (kJ/mol)
NC/C(=N\O)c1ccncc1[C@H](O)[C@@H]1CCCCN1	23.7
NC/C(=N\O)c1ccncc1[C@H](O)[C@H]1CCCCN1	0.0
NC/C(=N/O)c1ccncc1[C@H](O)[C@H]1CCCCN1	17.1
NC/C(=N/O)c1ccncc1[C@H](O)[C@@H]1CCCCN1	5.3

### C11H15F5O4S (±1.3 kJ/mol)

isomer	ΔH relative to the lowest isomer listed (kJ/mol)
CCO[C@H](CO)S[C@]1(C(C)=O)C[C@@H]1C(F)(F)OC(F)(F)F	6.9
CCO[C@H](CO)S[C@]1(C(C)=O)C[C@H]1C(F)(F)OC(F)(F)F	11.8
CCO[C@H](CO)S[C@@]1(C(C)=O)C[C@H]1C(F)(F)OC(F)(F)F	0.0
CCO[C@H](CO)S[C@@]1(C(C)=O)C[C@@H]1C(F)(F)OC(F)(F)F	9.7

### C10H9F3O2S (±1.1 kJ/mol)

isomer	ΔH relative to the lowest isomer listed (kJ/mol)
O=C1[C@H](OC(F)(F)F)CC[C@H]1c1cccs1	0.0
O=C1[C@H](OC(F)(F)F)CC[C@@H]1c1cccs1	0.8

### C15H13N5O (±1.3 kJ/mol)

isomer	ΔH relative to the lowest isomer listed (kJ/mol)
C(=C/c1ccnnc1OCc1ncc[nH]1)/c1cccnc1	9.5
C(=C\c1ccnnc1OCc1ncc[nH]1)/c1cccnc1	0.0

### C13H17OP (±1 kJ/mol)

isomer	ΔH relative to the lowest isomer listed (kJ/mol)
CP(C)/C=C(\Oc1ccccc1)C1CC1	13.3
CP(C)/C=C(/Oc1ccccc1)C1CC1	0.0

### C7H11ClO (±0.8 kJ/mol)

isomer	ΔH relative to the lowest isomer listed (kJ/mol)
C=C[C@H](C)O/C=C\CCl	0.0
C=C[C@H](C)O/C=C/CCl	0.5